# Bonds broken and formed, computed (isolated molecules, 298.15 K, bond dissociation enthalpies in kcal/mol, ±0.6 kcal/mol)

CC(=O)NC(=Cc1ccc([N+](=O)[O-])cc1)C1CC1 + S -> O=[N+]([O-])c1ccc(S)cc1 + C=C(NC(C)=O)C1CC1
Broken: C-C in CC(=O)NC(=Cc1ccc([N+](=O)[O-])cc1)C1CC1 118.2, S-H in S 90.9
Formed: C-S in O=[N+]([O-])c1ccc(S)cc1 88.4, C-H in C=C(NC(C)=O)C1CC1 112.9
ΔH = 209.1 - 201.3 = 7.8 kcal/mol

COC(=O)CNC(=O)NCC(=O)OC + [H][H] -> COC(=O)CN + COC(=O)CNC=O
Broken: N-C in COC(=O)CNC(=O)NCC(=O)OC 95.1, H-H in [H][H] 104.1
Formed: N-H in COC(=O)CN 100.6, C-H in COC(=O)CNC=O 94.9
ΔH = 199.2 - 195.5 = 3.7 kcal/mol